Conformers (computed, isolated molecules, atoms numbered as in the SMILES, hydrogens last, machine-learned potential, ±0.4 kJ/mol)

CO[P@](=O)(O)OCCC#N:

{"conformer": "1", "shape": "C1-O2-P3-O4 57°; O2-P3-O5-H14 175°; O2-P3-O6-C7 -138°; P3-O6-C7-C8 -106°; O6-C7-C8-C9 57°; hydrogen bond O5-H···N10 2.21 Å", "relative_energy_kj_per_mol": 0.0}
{"conformer": "2", "shape": "C1-O2-P3-O4 38°; O2-P3-O5-H14 -60°; O2-P3-O6-C7 173°; P3-O6-C7-C8 -129°; O6-C7-C8-C9 58°; hydrogen bond O5-H···N10 2.27 Å", "relative_energy_kj_per_mol": 7.4}
{"conformer": "3", "shape": "C1-O2-P3-O4 44°; O2-P3-O5-H14 147°; O2-P3-O6-C7 -72°; P3-O6-C7-C8 103°; O6-C7-C8-C9 178°", "relative_energy_kj_per_mol": 7.9}
{"conformer": "4", "shape": "C1-O2-P3-O4 177°; O2-P3-O5-H14 143°; O2-P3-O6-C7 -78°; P3-O6-C7-C8 165°; O6-C7-C8-C9 -64°", "relative_energy_kj_per_mol": 8.0}
{"conformer": "5", "shape": "C1-O2-P3-O4 54°; O2-P3-O5-H14 149°; O2-P3-O6-C7 51°; P3-O6-C7-C8 -101°; O6-C7-C8-C9 -178°", "relative_energy_kj_per_mol": 9.7}

CO[P@](=O)(O)OCCF:

{"conformer": "1", "shape": "C1-O2-P3-O4 55°; O2-P3-O5-H13 173°; O2-P3-O6-C7 -155°; P3-O6-C7-C8 -92°; O6-C7-C8-F9 67°", "relative_energy_kj_per_mol": 0.0}
{"conformer": "2", "shape": "C1-O2-P3-O4 -55°; O2-P3-O5-H13 106°; O2-P3-O6-C7 -164°; P3-O6-C7-C8 86°; O6-C7-C8-F9 65°", "relative_energy_kj_per_mol": 0.9}
{"conformer": "3", "shape": "C1-O2-P3-O4 -180°; O2-P3-O5-H13 137°; O2-P3-O6-C7 -73°; P3-O6-C7-C8 156°; O6-C7-C8-F9 -69°", "relative_energy_kj_per_mol": 4.3}
{"conformer": "4", "shape": "C1-O2-P3-O4 -50°; O2-P3-O5-H13 -66°; O2-P3-O6-C7 -161°; P3-O6-C7-C8 -68°; O6-C7-C8-F9 -61°", "relative_energy_kj_per_mol": 4.4}
{"conformer": "5", "shape": "C1-O2-P3-O4 -48°; O2-P3-O5-H13 94°; O2-P3-O6-C7 51°; P3-O6-C7-C8 -141°; O6-C7-C8-F9 69°", "relative_energy_kj_per_mol": 4.8}